Computed vibrations (gas phase, harmonic)

C[C@H]1CCN(F)C1, C5H10FN:

Harmonic vibrations (cm^-1): 43, 177, 254, 305, 378, 414, 446, 643, 722, 809, 815, 856, 916, 935, 953, 973, 1020, 1047, 1116, 1164, 1176, 1243, 1248, 1272, 1316, 1326, 1344, 1360, 1389, 1417, 1477, 1488, 1503, 1509, 1510, 3027, 3047, 3064, 3071, 3075, 3101, 3112, 3121, 3141, 3149
Zero-point energy: 4.059 eV
Entropy at 298.15 K (vibrations below 60 cm^-1 counted as 60): 343.4 J/(mol K)
Rotational constants (GHz): 4.710, 2.112, 1.843

Fc1nnn(C(F)F)n1, C2HF3N4:

Harmonic vibrations (cm^-1): 58, 101, 191, 329, 395, 493, 497, 614, 703, 728, 754, 881, 1022, 1110, 1167, 1174, 1240, 1265, 1394, 1412, 1435, 1467, 1613, 3158
Zero-point energy: 1.438 eV
Entropy at 298.15 K (vibrations below 60 cm^-1 counted as 60): 355.4 J/(mol K)
Rotational constants (GHz): 4.041, 1.043, 0.970

CC(=O)O/C=C/c1cccc(C(F)(F)F)c1, C11H9F3O2:

Harmonic vibrations (cm^-1): 8, 19, 52, 58, 79, 91, 130, 145, 190, 227, 249, 306, 337, 349, 394, 426, 461, 489, 531, 588, 596, 629, 649, 661, 676, 710, 771, 812, 853, 887, 921, 934, 960, 965, 1001, 1012, 1016, 1072, 1096, 1120, 1146, 1178, 1194, 1211, 1228, 1256, 1310, 1322, 1332, 1353, 1370, 1411, 1472, 1480, 1487, 1532, 1640, 1660, 1714, 1820, 3068, 3143, 3178, 3185, 3189, 3196, 3204, 3219, 3234
Zero-point energy: 4.910 eV
Entropy at 298.15 K (vibrations below 60 cm^-1 counted as 60): 522.7 J/(mol K)
Rotational constants (GHz): 1.484, 0.176, 0.163

C[C@H](Br)C=O, C3H5BrO:

Harmonic vibrations (cm^-1): 87, 227, 261, 274, 310, 550, 678, 874, 941, 1030, 1093, 1143, 1209, 1354, 1405, 1426, 1490, 1496, 1779, 2970, 3057, 3092, 3137, 3157
Zero-point energy: 2.048 eV
Entropy at 298.15 K (vibrations below 60 cm^-1 counted as 60): 333.2 J/(mol K)
Rotational constants (GHz): 6.308, 1.855, 1.537

FC(F)(F)Nc1nnco1, C3H2F3N3O:

Harmonic vibrations (cm^-1): 43, 66, 121, 282, 326, 372, 452, 540, 552, 627, 647, 709, 739, 831, 839, 917, 961, 986, 1030, 1115, 1198, 1227, 1259, 1315, 1448, 1479, 1566, 1683, 3306, 3611
Zero-point energy: 1.875 eV
Entropy at 298.15 K (vibrations below 60 cm^-1 counted as 60): 377.4 J/(mol K)
Rotational constants (GHz): 3.570, 0.868, 0.799

C[S@](=O)[C@@H]1C=C[C@H](Br)C=C1, C7H9BrOS:

Harmonic vibrations (cm^-1): 47, 61, 142, 157, 195, 218, 249, 277, 318, 376, 422, 489, 528, 579, 602, 688, 762, 766, 832, 886, 919, 946, 962, 996, 1001, 1005, 1031, 1113, 1123, 1167, 1184, 1200, 1223, 1330, 1352, 1381, 1422, 1441, 1450, 1465, 1671, 1715, 3037, 3048, 3109, 3156, 3161, 3172, 3183, 3194, 3201
Zero-point energy: 3.965 eV
Entropy at 298.15 K (vibrations below 60 cm^-1 counted as 60): 430.0 J/(mol K)
Rotational constants (GHz): 1.687, 0.462, 0.431